# Calculated vibrations (isolated molecules, harmonic)

## CCC(=O)/C=C\CF, C6H9FO

Vibrational wavenumbers, cm⁻¹: 30, 79, 127, 146, 212, 257, 333, 342, 347, 552, 560, 684, 706, 822, 860, 979, 1005, 1047, 1052, 1063, 1070, 1094, 1157, 1224, 1257, 1286, 1364, 1385, 1424, 1449, 1463, 1481, 1502, 1508, 1670, 1744, 3028, 3056, 3062, 3077, 3126, 3135, 3138, 3169, 3188
Zero-point energy: 366 kJ/mol
Entropy at 298.15 K (vibrations below 60 cm^-1 counted as 60): 389.8 J/(mol K)
Rotational constants (GHz): 6.551, 0.866, 0.775

## c1ccc([C@H]2C[C@@H]2c2ccco2)cc1, C13H12O

Vibrational wavenumbers, cm⁻¹: 16, 38, 58, 94, 135, 216, 267, 335, 411, 422, 435, 488, 580, 610, 626, 646, 710, 712, 744, 749, 788, 814, 862, 874, 888, 898, 920, 934, 948, 973, 991, 1006, 1018, 1029, 1031, 1052, 1080, 1099, 1105, 1107, 1137, 1170, 1172, 1196, 1208, 1226, 1250, 1262, 1316, 1348, 1352, 1406, 1444, 1479, 1502, 1537, 1554, 1628, 1649, 1654, 3148, 3150, 3160, 3172, 3176, 3187, 3195, 3207, 3240, 3258, 3269, 3293
Zero-point energy: 560 kJ/mol
Entropy at 298.15 K (vibrations below 60 cm^-1 counted as 60): 447.0 J/(mol K)
Rotational constants (GHz): 2.111, 0.334, 0.295

## OOC/C=C\CCl, C4H7ClO2

Vibrational wavenumbers, cm⁻¹: 63, 99, 151, 230, 251, 334, 399, 442, 462, 657, 729, 785, 854, 885, 961, 991, 1028, 1030, 1114, 1205, 1276, 1294, 1295, 1399, 1422, 1434, 1476, 1493, 1707, 3042, 3091, 3112, 3161, 3179, 3195, 3695
Zero-point energy: 287 kJ/mol
Entropy at 298.15 K (vibrations below 60 cm^-1 counted as 60): 370.0 J/(mol K)
Rotational constants (GHz): 3.090, 1.604, 1.212

## Cc1ccc(C(=S)Cc2ccc(C#N)cc2)cc1, C16H13NS

Vibrational wavenumbers, cm⁻¹: 12, 19, 24, 45, 67, 83, 113, 145, 183, 238, 253, 275, 328, 358, 396, 407, 409, 420, 452, 478, 504, 548, 556, 599, 647, 654, 681, 709, 724, 759, 811, 829, 835, 851, 857, 863, 901, 971, 975, 995, 1001, 1010, 1027, 1040, 1042, 1063, 1127, 1137, 1163, 1199, 1205, 1209, 1216, 1228, 1248, 1289, 1315, 1322, 1340, 1351, 1352, 1418, 1440, 1443, 1487, 1496, 1498, 1545, 1546, 1611, 1611, 1654, 1659, 2280, 3041, 3054, 3109, 3110, 3132, 3176, 3178, 3179, 3187, 3205, 3209, 3210, 3217
Zero-point energy: 637 kJ/mol
Entropy at 298.15 K (vibrations below 60 cm^-1 counted as 60): 544.1 J/(mol K)
Rotational constants (GHz): 0.523, 0.228, 0.181

## CC[C@H]1CC[C@@H]1S(C)(=O)=O, C7H14O2S

Vibrational wavenumbers, cm⁻¹: 43, 74, 101, 145, 172, 195, 218, 244, 249, 310, 372, 392, 438, 519, 539, 577, 746, 764, 786, 817, 906, 936, 948, 964, 967, 981, 1002, 1028, 1077, 1119, 1152, 1167, 1178, 1223, 1235, 1262, 1266, 1276, 1302, 1326, 1349, 1350, 1369, 1409, 1417, 1462, 1463, 1486, 1497, 1508, 1508, 1514, 3024, 3036, 3054, 3060, 3061, 3076, 3077, 3086, 3110, 3120, 3127, 3142, 3166, 3172
Zero-point energy: 542 kJ/mol
Entropy at 298.15 K (vibrations below 60 cm^-1 counted as 60): 437.1 J/(mol K)
Rotational constants (GHz): 1.983, 0.774, 0.652

## N#C[C@H]1CC[C@H]2C[C@H](CCO)CCC[C@H]21, C13H21NO

Vibrational wavenumbers, cm⁻¹: 14, 57, 98, 104, 136, 154, 182, 226, 251, 266, 269, 296, 321, 352, 388, 396, 441, 450, 499, 529, 549, 613, 631, 698, 747, 773, 828, 849, 869, 870, 880, 910, 940, 959, 978, 991, 1009, 1023, 1036, 1045, 1066, 1084, 1094, 1110, 1122, 1143, 1171, 1180, 1197, 1201, 1221, 1237, 1256, 1264, 1271, 1297, 1308, 1317, 1332, 1341, 1351, 1364, 1371, 1375, 1380, 1387, 1394, 1399, 1407, 1409, 1424, 1427, 1486, 1488, 1490, 1495, 1498, 1505, 1508, 1523, 2284, 3006, 3013, 3017, 3020, 3021, 3021, 3025, 3037, 3039, 3045, 3053, 3056, 3060, 3060, 3070, 3075, 3084, 3100, 3104, 3119, 3836
Zero-point energy: 853 kJ/mol
Entropy at 298.15 K (vibrations below 60 cm^-1 counted as 60): 495.1 J/(mol K)
Rotational constants (GHz): 1.003, 0.392, 0.330